**Bond lengths and angles (computed, gas phase, atoms numbered as in the SMILES, hydrogens last)**

**FC(F)(F)c1ccc([C@H]2C=CCC[C@@H]2CCl)cc1**

bond: length (Å)
F1-C2: 1.337
C2-F3: 1.343
C2-F4: 1.338
C2-C5: 1.498
C5:C6: 1.390
C6:C7: 1.389
C7:C8: 1.394
C8-C9: 1.510
C9-C10: 1.508
C10=C11: 1.334
C11-C12: 1.500
C12-C13: 1.524
C13-C14: 1.524
C14-C15: 1.517
C15-Cl16: 1.794
C8:C17: 1.396
C17:C18: 1.388
C18:C5: 1.391
C14-C9: 1.537

angle: value (degrees)
F1-C2-F3: 106.8
F1-C2-F4: 107.4
F1-C2-C5: 112.1
F3-C2-F4: 106.6
F3-C2-C5: 111.6
F4-C2-C5: 111.9
C2-C5-C6: 119.6
C2-C5-C18: 120.2
C6-C5-C18: 120.2
C5-C6-C7: 119.6
C6-C7-C8: 120.9
C7-C8-C9: 120.6
C7-C8-C17: 118.7
C9-C8-C17: 120.6

**CSN1CC[C@H](NC(C)=O)C1**

bond: length (Å)
C1-S2: 1.807
S2-N3: 1.684
N3-C4: 1.463
C4-C5: 1.536
C5-C6: 1.546
C6-N7: 1.450
N7-C8: 1.362
C8-C9: 1.509
C8=O10: 1.219
C6-C11: 1.528
C11-N3: 1.460

angle: value (degrees)
C1-S2-N3: 105.0
S2-N3-C4: 118.0
S2-N3-C11: 118.6
C4-N3-C11: 105.1
N3-C4-C5: 103.1
C4-C5-C6: 105.2
C5-C6-N7: 110.5
C5-C6-C11: 103.4
N7-C6-C11: 111.4
C6-N7-C8: 120.8
N7-C8-C9: 115.6
N7-C8-O10: 122.3
C9-C8-O10: 122.1
C6-C11-N3: 101.5